# Computed bond dissociation enthalpies (isolated molecules, 298.15 K, some bonds left out, ±1.9 kJ/mol)

## CC(=O)OC=C=CCl

| bond | radicals formed | bond dissociation enthalpy (kJ/mol) |
| --- | --- | --- |
| C-Cl | [CH]=C=COC(C)=O + chlorine atom ([Cl]) | 290.0 |
| C-O | CC([O])=O + [CH]=C=CCl | 308.3 |
| C-O | acetyl radical (C[C]=O) + [O]C=C=CCl | 322.4 |
| C-H | CC(=O)OC=C=[C]Cl + hydrogen atom ([H]) | 387.5 |
| C-C | methyl radical ([CH3]) + O=[C]OC=C=CCl | 401.9 |
| C-H | CC(=O)O[C]=C=CCl + hydrogen atom ([H]) | 409.6 |
| C-H | [CH2]C(=O)OC=C=CCl + hydrogen atom ([H]) | 411.6 |

## CC(=O)OC=C=Cc1cccs1

| bond | radicals formed | bond dissociation enthalpy (kJ/mol) |
| --- | --- | --- |
| C-O | CC([O])=O + [CH]=C=Cc1cccs1 | 281.7 |
| C-O | acetyl radical (C[C]=O) + [O]C=C=Cc1cccs1 | 320.9 |
| C-H | CC(=O)OC=C=[C]c1cccs1 + hydrogen atom ([H]) | 351.6 |
| C-H | CC(=O)O[C]=C=Cc1cccs1 + hydrogen atom ([H]) | 381.2 |
| C-C | methyl radical ([CH3]) + O=[C]OC=C=Cc1cccs1 | 397.5 |
| C-H | [CH2]C(=O)OC=C=Cc1cccs1 + hydrogen atom ([H]) | 411.1 |
| C-C | [CH]=C=COC(C)=O + [c]1cccs1 | 413.3 |
| C-H | CC(=O)OC=C=Cc1c[c]cs1 + hydrogen atom ([H]) | 483.3 |
| C-H | CC(=O)OC=C=Cc1[c]ccs1 + hydrogen atom ([H]) | 484.4 |
| C-H | CC(=O)OC=C=Cc1cc[c]s1 + hydrogen atom ([H]) | 492.1 |

## CC(C)(C)C=C=CBr

| bond | radicals formed | bond dissociation enthalpy (kJ/mol) |
| --- | --- | --- |
| C-Br | [CH]=C=CC(C)(C)C + bromine atom ([Br]) | 244.7 |
| C-C | methyl radical ([CH3]) + C[C](C)C=C=CBr | 303.0 |
| C-C | tert-butyl radical (C[C](C)C) + [CH]=C=CBr | 323.2 |
| C-H | CC(C)(C)[C]=C=CBr + hydrogen atom ([H]) | 366.6 |
| C-H | CC(C)(C)C=C=[C]Br + hydrogen atom ([H]) | 400.0 |
| C-H | [CH2]C(C)(C)C=C=CBr + hydrogen atom ([H]) | 428.2 |

## CC(C)C=C=C[Si](C)(C)C

| bond | radicals formed | bond dissociation enthalpy (kJ/mol) |
| --- | --- | --- |
| C-C | methyl radical ([CH3]) + C[CH]C=C=C[Si](C)(C)C | 317.6 |
| C-C | isopropyl radical (C[CH]C) + [CH]=C=C[Si](C)(C)C | 330.7 |
| C-H | CC(C)C=C=[C][Si](C)(C)C + hydrogen atom ([H]) | 346.9 |
| C-H | C[C](C)C=C=C[Si](C)(C)C + hydrogen atom ([H]) | 353.0 |
| C-Si | [CH]=C=CC(C)C + C[Si](C)C | 354.2 |
| C-H | CC(C)[C]=C=C[Si](C)(C)C + hydrogen atom ([H]) | 372.8 |
| C-Si | CC(C)C=C=C[Si](C)C + methyl radical ([CH3]) | 382.6 |
| C-H | [CH2][Si](C)(C)C=C=CC(C)C + hydrogen atom ([H]) | 423.8 |
| C-H | [CH2]C(C)C=C=C[Si](C)(C)C + hydrogen atom ([H]) | 428.3 |

## CC(C)C=C=Cc1ccco1

| bond | radicals formed | bond dissociation enthalpy (kJ/mol) |
| --- | --- | --- |
| C-C | isopropyl radical (C[CH]C) + [CH]=C=Cc1ccco1 | 292.3 |
| C-C | methyl radical ([CH3]) + C[CH]C=C=Cc1ccco1 | 317.8 |
| C-H | CC(C)[C]=C=Cc1ccco1 + hydrogen atom ([H]) | 334.3 |
| C-H | C[C](C)C=C=Cc1ccco1 + hydrogen atom ([H]) | 353.1 |
| C-H | CC(C)C=C=[C]c1ccco1 + hydrogen atom ([H]) | 360.7 |
| C-H | [CH2]C(C)C=C=Cc1ccco1 + hydrogen atom ([H]) | 427.2 |
| C-C | [CH]=C=CC(C)C + [c]1ccco1 | 435.2 |
| C-H | CC(C)C=C=Cc1c[c]co1 + hydrogen atom ([H]) | 501.0 |
| C-H | CC(C)C=C=Cc1cc[c]o1 + hydrogen atom ([H]) | 501.7 |
| C-H | CC(C)C=C=Cc1[c]cco1 + hydrogen atom ([H]) | 502.5 |

## CC=C=CC

| bond | radicals formed | bond dissociation enthalpy (kJ/mol) |
| --- | --- | --- |
| C-C | methyl radical ([CH3]) + [CH]=C=CC | 331.4 |
| C-H | C[C]=C=CC + hydrogen atom ([H]) | 364.1 |
| C-H | [CH2]C=C=CC + hydrogen atom ([H]) | 371.8 |

## CC=C=CC#N

| bond | radicals formed | bond dissociation enthalpy (kJ/mol) |
| --- | --- | --- |
| C-C | methyl radical ([CH3]) + [CH]=C=CC#N | 328.0 |
| C-H | C[C]=C=CC#N + hydrogen atom ([H]) | 352.5 |
| C-H | CC=C=[C]C#N + hydrogen atom ([H]) | 363.2 |
| C-H | [CH2]C=C=CC#N + hydrogen atom ([H]) | 376.6 |
| C-C | [CH]=C=CC + [C]#N | 456.7 |

## CC=C=CC(=O)O

| bond | radicals formed | bond dissociation enthalpy (kJ/mol) |
| --- | --- | --- |
| C-C | methyl radical ([CH3]) + [CH]=C=CC(=O)O | 332.9 |
| C-C | [CH]=C=CC + O=[C]O | 345.7 |
| C-H | C[C]=C=CC(=O)O + hydrogen atom ([H]) | 358.9 |
| C-H | [CH2]C=C=CC(=O)O + hydrogen atom ([H]) | 375.0 |
| C-H | CC=C=[C]C(=O)O + hydrogen atom ([H]) | 387.7 |
| C-O | CC=C=C[C]=O + hydroxyl radical ([OH]) | 454.0 |